## Geometry, calculated (gas phase, Å, at the energy minimum)

39
C12H19F3N2O3
C 2.65 0.68 1.04
H -2.42 0.91 2.43
C -2.17 1.64 -0.19
N -1.22 -1.28 -3.20
O 1.35 -2.28 0.03
H 2.76 1.74 0.84
H 0.42 2.03 0.48
C -0.58 -0.28 -2.72
C 1.39 0.12 0.40
H -0.85 0.74 -2.97
F 1.24 1.92 -2.88
H 0.77 -2.75 3.61
H 1.89 -3.34 2.35
H -2.16 1.39 -1.25
H -2.62 -1.62 -4.38
C -1.39 1.05 2.10
O -2.23 -0.80 -4.08
H -1.86 2.68 -0.08
C 0.18 1.01 0.23
H -0.74 0.42 2.70
C 1.82 1.55 -1.73
H 3.54 0.17 0.68
H -1.12 2.10 2.28
H -2.79 -0.79 0.71
C -1.27 0.71 0.61
C -1.74 -0.74 0.42
F 3.01 1.03 -2.05
H 2.58 0.54 2.12
H -1.21 -1.43 1.06
F 2.04 2.67 -1.04
H -3.20 1.56 0.16
O 1.06 -1.46 2.09
C 1.25 -1.33 0.77
C 0.96 -2.82 2.55
H 0.73 -1.42 -1.65
N 0.49 -0.47 -1.89
C 0.95 0.53 -1.00
H -1.67 -1.08 -0.61
H 0.15 -3.33 2.04
SMILES: COC(=O)[C@]1(C)[C@H](C(C)(C)C)[C@@]1(N/C=N/O)C(F)(F)F

30
C11H16O2S
H -0.77 -1.47 -1.61
H 0.23 2.56 4.60
C 0.43 1.35 0.70
H 0.22 1.40 -1.93
C 0.10 -2.55 -4.09
S -0.09 -0.78 -3.80
H 1.58 -2.13 -1.71
H -0.69 -3.10 -3.58
C 0.09 1.51 4.87
C 1.34 -1.10 -1.45
O -0.94 0.93 4.10
H 1.07 -2.91 -3.77
C -1.80 0.34 2.01
H -0.23 1.44 5.90
C -1.71 0.28 0.63
H 1.03 0.98 4.74
H 2.21 -0.14 -2.88
C 0.35 1.42 2.09
H 1.17 1.86 2.64
H -2.66 -0.04 2.53
O 2.33 -0.21 -1.92
H -1.46 0.88 -2.00
H 1.30 1.73 0.20
H -2.53 -0.15 0.06
C -0.05 -0.74 -1.98
C -0.60 0.78 -0.05
H 1.34 -1.02 -0.37
H 0.00 -2.70 -5.16
C -0.50 0.66 -1.55
C -0.76 0.91 2.75
SMILES: COc1ccc(C[C@H](CO)SC)cc1

37
C13H20BrNO2
C 2.17 -2.10 0.24
C -0.74 1.38 2.13
H -0.99 1.86 3.06
C -1.55 -2.72 0.40
H 0.14 -0.40 -1.17
C -0.19 -2.16 0.76
O -0.70 3.48 0.90
C -0.26 1.48 -0.23
H 2.59 -2.72 1.04
H 0.97 -4.62 0.31
C 0.84 -3.94 -0.54
H 0.63 2.34 -4.53
H -0.71 -0.57 3.01
H 1.66 -4.08 -1.23
H -1.81 -2.39 -0.61
H -1.96 3.84 2.51
C 0.25 1.67 -2.54
H -1.58 -3.80 0.46
C -0.58 2.13 0.98
O -0.11 2.29 -1.31
H 1.12 3.49 -3.28
Br 0.18 -3.02 2.66
C -0.59 -0.01 2.10
H -2.29 -2.32 1.10
H -0.59 3.28 -3.68
C 0.36 2.76 -3.57
H 2.81 -2.18 -0.64
N 0.83 -2.55 -0.12
H 1.19 1.14 -2.42
H -0.08 -4.20 -1.06
C -0.26 -0.66 0.92
H 2.15 -1.07 0.57
H -0.22 3.98 2.86
H -0.52 0.94 -2.82
H -1.04 5.21 1.86
C -1.00 4.15 2.11
C -0.11 0.11 -0.25
SMILES: CCOc1cc([C@](C)(Br)N(C)C)ccc1OC

27
C11H13NO2
H 2.10 -0.15 -2.80
C -0.18 -0.14 0.29
C 1.46 -0.16 -1.93
H 0.36 3.11 -0.13
N -0.06 2.32 0.32
H 1.46 1.98 -1.77
C 1.04 -1.39 -1.42
H 0.63 -3.28 -2.38
H 2.02 -2.38 -3.02
C 1.48 -2.64 -2.12
H -1.00 4.20 2.75
H -0.30 4.69 1.19
C 1.10 1.05 -1.35
H -2.24 -1.95 1.03
H 2.12 -3.24 -1.48
C 0.20 -1.36 -0.29
H -1.01 -2.00 2.28
O 0.14 -3.71 0.03
O -1.46 1.74 2.03
H -2.04 4.37 1.34
H -0.82 -0.12 1.16
C -0.88 2.59 1.38
C -1.38 -2.52 1.40
C -0.30 -2.62 0.35
C -1.05 4.06 1.67
H -1.68 -3.52 1.67
C 0.27 1.06 -0.23
SMILES: CC(=O)Nc1ccc(C)c(C(C)=O)c1

39
C13H22BrN3
H -0.83 0.35 -1.00
C 2.86 0.12 1.69
H -2.59 0.38 1.53
C -2.34 1.86 -0.94
N -0.59 0.49 1.68
H -3.62 -1.34 -2.83
H -4.46 0.95 -2.52
C 2.18 -1.21 1.42
H 3.78 -2.06 0.24
C 3.39 -2.11 1.26
H 1.59 -0.64 -0.58
N 3.84 -0.16 2.73
H 4.60 -2.10 3.13
C -1.80 0.49 -0.52
C 0.69 0.59 1.00
C -2.74 -0.62 -1.00
H 5.36 -1.27 1.77
H -2.34 -1.59 -0.70
C -1.65 0.45 0.98
H -3.30 2.03 -0.44
Br -0.88 1.97 -3.39
H 3.43 0.41 0.79
H -1.98 -0.75 -3.00
H -3.03 2.91 -2.70
H 3.19 -3.16 1.49
C 1.14 -0.79 0.41
H -3.55 0.86 -4.03
C -3.46 0.80 -2.94
H -3.71 -0.50 -0.50
H 1.67 -1.46 2.35
C -2.60 1.95 -2.44
H -1.67 2.66 -0.63
C 4.40 -1.46 2.27
H 0.62 1.34 0.20
N 1.74 0.99 1.96
H 0.29 -1.46 0.31
H 1.97 1.97 1.87
H 3.32 -0.31 3.58
C -2.93 -0.56 -2.51
SMILES: Br[C@H]1CCC[C@H](/C=N\[C@@H]2C[C@H]3CCN[C@@H]3N2)C1

27
C11H13BO2
C 0.07 -0.19 -0.36
H 2.07 -0.35 -4.75
H 1.37 -1.97 -4.66
H -3.57 0.53 4.58
C 0.19 0.96 1.95
H -0.98 2.37 0.55
H 2.94 -1.64 -3.93
H 0.23 -2.72 -2.62
C -0.98 1.54 1.22
B -1.92 0.63 3.58
C 0.43 -1.75 -2.17
C 1.95 -1.22 -4.11
C 0.92 0.71 -1.00
H -0.77 -0.92 3.53
C 1.28 -0.86 -2.82
H -1.22 -0.67 1.31
H 1.12 1.68 -0.56
H -0.77 2.53 3.14
C -0.96 1.54 2.73
H 1.21 1.27 1.88
O -3.08 1.16 4.06
O -1.63 -0.67 3.88
C 1.51 0.38 -2.22
C -0.58 0.13 0.94
H -0.83 -2.13 -0.48
H 2.16 1.09 -2.70
C -0.17 -1.42 -0.96
SMILES: Cc1ccc([C@H]2[C@@H]3[C@H](B(O)O)[C@H]23)cc1